Calculated positions (Å), displacements from the relaxed shape (Å), forces (eV/Å, ±0.009) and work on the way back, half of force times distance (eV), distorted molecules. Atoms in the order of the SMILES, hydrogens last

# C=CO[C@@H](/C=C\c1ccncc1)SC

{"atoms": ["C", "C", "O", "C", "C", "C", "C", "C", "C", "N", "C", "C", "S", "C", "H", "H", "H", "H", "H", "H", "H", "H", "H", "H", "H", "H", "H"],
 "positions": [[0.39, -0.38, 2.6], [1.4, -1.1, 2.28], [2.01, -1.49, 1.14], [1.33, -0.8, 0.01], [1.66, 0.65, -0.19], [0.95, 1.62, -0.37], [-0.49, 1.7, -0.67], [-1.14, 0.65, -1.31], [-2.58, 0.63, -1.45], [-3.34, 1.58, -0.96], [-2.69, 2.56, -0.22], [-1.35, 2.58, -0.02], [1.84, -1.72, -1.44], [1.01, -3.28, -1.07], [0.04, -0.25, 3.67], [-0.18, 0.22, 1.88], [2.02, -1.69, 3.12], [0.24, -0.91, 0.09], [2.79, 0.8, 0.01], [1.36, 2.75, -0.44], [-0.58, -0.12, -1.87], [-3.0, 0.0, -2.1], [-3.43, 3.36, 0.21], [-0.9, 3.39, 0.39], [-0.04, -3.22, -0.95], [1.49, -3.63, -0.2], [1.19, -3.98, -1.85]],
 "displacements": [[0.01, -0.04, -0.01], [-0.02, 0.03, -0.03], [0.05, -0.11, 0.05], [0.02, -0.01, 0.04], [-0.07, 0.02, -0.01], [0.02, -0.06, 0.05], [0.03, 0.06, -0.04], [0.02, 0.01, 0.06], [-0.04, -0.04, 0.04], [-0.02, -0.03, -0.02], [0.02, -0.01, 0.03], [-0.02, -0.05, 0.05], [0.07, -0.01, 0.07], [-0.02, 0.01, 0.01], [-0.05, 0.03, 0.03], [-0.01, -0.01, -0.01], [0.06, -0.02, 0.05], [0.01, -0.02, -0.02], [0.0, 0.0, 0.03], [-0.02, 0.08, -0.01], [0.01, 0.01, 0.0], [0.06, 0.09, -0.03], [-0.09, 0.04, 0.02], [-0.01, -0.05, -0.11], [0.01, -0.03, 0.03], [0.03, 0.05, -0.04], [-0.06, -0.01, 0.04]],
 "forces": [[-3.4, 2.69, 1.41], [4.84, -4.48, 3.06], [-1.82, 2.47, -1.61], [-0.04, -1.01, -0.67], [7.89, -6.65, 2.71], [-4.63, 10.27, -2.42], [-1.13, -3.38, 0.56], [-0.81, -0.45, -1.07], [3.61, 3.02, 1.79], [0.42, 1.33, 1.28], [-3.65, -0.13, -0.25], [0.44, 0.33, -1.13], [-0.36, -0.07, -0.64], [0.62, 0.68, -0.38], [0.83, -0.4, -1.53], [0.13, -0.28, 0.12], [-1.7, 1.55, -1.52], [0.25, -0.26, 0.41], [-1.74, -0.1, -0.4], [-0.23, -2.71, 0.42], [-0.16, 0.42, 0.44], [-1.65, -2.7, -2.03], [1.78, -1.53, -0.77], [0.76, 1.95, 1.59], [-0.9, 0.46, 0.22], [0.28, -0.67, 1.18], [0.38, -0.36, -0.76]],
 "work": [[0.08], [0.16], [0.22], [0.01], [0.36], [0.41], [0.13], [0.04], [0.1], [0.04], [0.04], [0.04], [0.03], [0.0], [0.05], [0.0], [0.1], [0.0], [0.01], [0.11], [0.0], [0.14], [0.12], [0.14], [0.01], [0.04], [0.02]]}

Sum of the work: 2.40 eV. Energy above the relaxed shape: 2.32 eV

# O=C1N[C@@H](c2cccs2)[C@H]1CO

{"atoms": ["O", "C", "N", "C", "C", "C", "C", "C", "S", "C", "C", "O", "H", "H", "H", "H", "H", "H", "H", "H", "H"],
 "positions": [[3.18, 0.64, -1.69], [2.44, 0.61, -1.01], [1.29, 1.6, -0.9], [0.75, 0.96, 0.34], [-0.8, 0.68, 0.22], [-1.49, 0.39, 1.31], [-2.96, 0.08, 0.84], [-3.07, 0.13, -0.62], [-1.56, 0.56, -1.33], [1.74, -0.36, 0.17], [1.4, -1.48, -0.49], [0.57, -2.14, 0.65], [1.31, 2.63, -1.15], [1.02, 1.33, 1.31], [-1.34, 0.35, 2.3], [-3.55, -0.11, 1.47], [-3.74, 0.27, -1.13], [2.4, -0.48, 0.85], [0.55, -1.25, -1.23], [2.05, -2.27, -0.77], [-0.3, -1.91, 0.81]],
 "displacements": [[-0.06, 0.02, 0.14], [0.1, -0.05, 0.03], [-0.08, -0.01, -0.11], [-0.03, 0.05, -0.02], [-0.12, 0.03, -0.04], [0.06, 0.06, 0.04], [-0.09, -0.02, 0.02], [-0.08, -0.12, -0.09], [-0.06, -0.12, -0.07], [-0.04, -0.1, 0.12], [0.19, 0.1, -0.06], [-0.01, 0.15, 0.03], [0.01, 0.06, -0.07], [0.02, -0.05, 0.0], [-0.1, 0.07, -0.01], [0.15, 0.05, 0.0], [0.13, 0.12, 0.01], [-0.09, -0.05, -0.01], [0.02, 0.17, 0.04], [0.02, -0.06, 0.01], [-0.05, -0.07, -0.01]],
 "forces": [[22.0, -0.13, -19.06], [-22.86, 1.16, 19.1], [0.78, -0.14, 1.06], [-0.97, -2.27, -2.14], [4.31, 0.58, -0.18], [-6.5, -1.12, -4.41], [11.07, 3.07, -10.74], [13.21, -1.73, 13.13], [0.09, 0.14, 1.14], [-0.34, 8.66, -4.68], [-8.1, -4.18, -0.52], [3.8, -2.28, -0.47], [-0.02, -1.95, 0.79], [-0.13, 0.85, 0.43], [1.3, 0.09, 3.1], [-8.86, -2.52, 8.21], [-12.95, 1.77, -9.25], [3.96, -0.7, 5.12], [1.77, -0.57, 0.22], [0.85, -0.06, -0.31], [-2.41, 1.33, -0.53]],
 "work": [[2.0], [0.89], [0.09], [0.02], [0.25], [0.32], [0.64], [1.02], [0.05], [0.71], [0.96], [0.2], [0.09], [0.02], [0.08], [0.73], [0.78], [0.19], [0.03], [-0.01], [-0.02]]}

Sum of the work: 9.01 eV. Energy above the relaxed shape: 8.30 eV

# CP(C)CSC(=O)CCCO

{"atoms": ["C", "P", "C", "C", "S", "C", "O", "C", "C", "C", "O", "H", "H", "H", "H", "H", "H", "H", "H", "H", "H", "H", "H", "H", "H", "H"],
 "positions": [[-1.83, 0.93, -0.5], [-2.72, 0.28, 0.97], [-3.18, 1.87, 1.76], [-1.29, -0.14, 2.13], [-0.31, -1.5, 1.38], [1.08, -0.63, 0.72], [1.21, 0.57, 0.78], [2.09, -1.55, 0.07], [2.85, -0.86, -1.06], [1.96, -0.46, -2.21], [1.32, -1.64, -2.7], [-1.35, 0.1, -1.02], [-1.07, 1.67, -0.23], [-2.56, 1.38, -1.17], [-3.57, 1.69, 2.77], [-3.97, 2.34, 1.18], [-2.33, 2.56, 1.83], [-1.62, -0.41, 3.04], [-0.58, 0.72, 2.14], [1.59, -2.44, -0.29], [2.78, -1.85, 0.86], [3.62, -1.55, -1.43], [3.35, 0.03, -0.68], [1.22, 0.27, -1.87], [2.56, 0.0, -3.0], [0.71, -1.39, -3.39]],
 "displacements": [[0.0, 0.0, 0.0], [0.0, 0.0, 0.0], [0.0, 0.0, 0.0], [-0.03, -0.02, 0.08], [0.0, 0.0, 0.0], [0.0, 0.0, 0.0], [0.0, 0.0, 0.0], [0.0, 0.0, 0.0], [0.0, 0.0, 0.0], [0.0, 0.0, 0.0], [0.0, 0.0, 0.0], [0.0, 0.0, 0.0], [0.0, 0.0, 0.0], [0.0, 0.0, 0.0], [0.0, 0.0, 0.0], [0.0, 0.0, 0.0], [0.0, 0.0, 0.0], [0.0, 0.0, 0.0], [0.0, 0.0, 0.0], [0.0, 0.0, 0.0], [0.0, 0.0, 0.0], [0.0, 0.0, 0.0], [0.0, 0.0, 0.0], [0.0, 0.0, 0.0], [0.0, 0.0, 0.0], [0.0, 0.0, 0.0]],
 "forces": [[0.2, -0.06, 0.15], [-0.02, -0.17, 0.41], [-0.02, 0.03, -0.04], [2.0, 1.73, -4.59], [-0.27, -0.03, 0.3], [-0.09, 0.15, 0.12], [0.01, 0.01, 0.01], [-0.04, -0.02, 0.0], [0.0, 0.01, -0.02], [0.03, 0.0, 0.0], [0.02, -0.02, 0.03], [0.0, 0.0, -0.01], [0.0, 0.01, -0.02], [-0.04, -0.01, 0.05], [0.0, -0.01, -0.01], [-0.01, 0.02, 0.01], [0.0, -0.01, 0.01], [-1.1, -0.99, 3.3], [-0.6, -0.67, 0.3], [0.0, -0.02, 0.0], [-0.01, 0.0, 0.0], [-0.01, 0.01, 0.0], [0.0, 0.0, 0.0], [-0.01, 0.0, 0.01], [0.0, 0.0, 0.0], [-0.02, 0.01, -0.03]],
 "work": [[0.0], [0.0], [0.0], [0.23], [0.0], [0.0], [0.0], [0.0], [0.0], [0.0], [0.0], [0.0], [0.0], [0.0], [0.0], [0.0], [0.0], [0.0], [0.0], [0.0], [0.0], [0.0], [0.0], [0.0], [0.0], [0.0]]}

Sum of the work: 0.23 eV. Energy above the relaxed shape: 0.22 eV

# C=C[C@@H](S/C=C\OC)C(N)=O

{"atoms": ["C", "C", "C", "S", "C", "C", "O", "C", "C", "N", "O", "H", "H", "H", "H", "H", "H", "H", "H", "H", "H", "H"],
 "positions": [[-3.35, 0.65, 0.31], [-2.36, 0.5, -0.66], [-1.03, 0.12, -0.27], [-0.77, -1.54, -1.05], [0.98, -1.76, -0.83], [1.69, -1.48, 0.24], [1.16, -1.02, 1.39], [2.04, -0.29, 2.16], [0.05, 1.12, -0.71], [0.2, 1.24, -2.07], [0.63, 1.84, 0.05], [-4.37, 0.98, 0.0], [-3.2, 0.47, 1.36], [-2.58, 0.79, -1.66], [-0.87, 0.06, 0.82], [1.5, -2.22, -1.69], [2.8, -1.61, 0.24], [1.53, -0.14, 3.19], [2.99, -0.75, 2.33], [2.19, 0.73, 1.74], [-0.12, 0.44, -2.64], [0.91, 1.81, -2.39]],
 "displacements": [[0.01, -0.02, 0.01], [0.03, -0.04, -0.05], [-0.03, 0.01, -0.02], [-0.02, 0.0, -0.04], [0.0, 0.01, 0.0], [-0.01, -0.01, -0.02], [0.0, 0.01, -0.01], [0.01, -0.06, -0.04], [0.02, 0.0, 0.02], [0.02, 0.01, 0.0], [0.0, 0.02, -0.02], [-0.01, 0.0, -0.01], [-0.02, 0.0, 0.02], [0.01, 0.05, -0.01], [0.02, 0.03, 0.0], [0.01, -0.03, -0.01], [0.02, -0.01, -0.02], [-0.02, -0.03, 0.03], [0.0, -0.01, 0.0], [0.01, -0.01, 0.01], [-0.01, -0.01, 0.01], [-0.02, 0.0, 0.01]],
 "forces": [[0.4, 0.2, -2.46], [-3.25, 1.16, 3.2], [1.94, -0.78, 0.3], [0.72, 0.19, 0.39], [-0.57, -0.92, -1.9], [1.7, 0.17, 0.75], [-0.69, -0.78, -0.69], [-0.66, 2.24, 2.62], [-0.48, 0.1, -1.63], [-2.09, -2.34, 0.7], [0.35, 0.23, 0.84], [1.03, -0.35, 0.29], [0.23, -0.14, -0.06], [-0.05, -0.04, -0.84], [-0.37, -0.19, -0.27], [-0.46, 0.48, 0.74], [-1.05, 0.07, -0.01], [0.85, -0.27, -1.66], [0.5, -0.53, -0.1], [-0.07, -0.55, 0.09], [0.49, 0.94, 0.47], [1.52, 1.13, -0.75]],
 "work": [[0.01], [0.15], [0.04], [0.02], [0.0], [0.02], [0.0], [0.12], [0.02], [0.03], [0.01], [0.01], [0.0], [0.0], [0.01], [0.01], [0.01], [0.03], [0.0], [0.0], [0.0], [0.02]]}

Sum of the work: 0.50 eV. Energy above the relaxed shape: 0.51 eV

# CS[C@@H]1C[C@H]1/C=C\c1cccs1

{"atoms": ["C", "S", "C", "C", "C", "C", "C", "C", "C", "C", "C", "S", "H", "H", "H", "H", "H", "H", "H", "H", "H", "H", "H", "H"],
 "positions": [[-0.48, -2.05, 2.39], [-1.61, -0.76, 2.95], [-0.71, 0.66, 2.4], [-1.5, 1.85, 1.95], [-0.74, 1.05, 0.93], [0.48, 1.63, 0.34], [1.11, 1.27, -0.79], [0.81, 0.22, -1.75], [1.57, 0.13, -2.97], [1.03, -1.07, -3.68], [0.03, -1.75, -3.05], [-0.38, -1.02, -1.55], [-0.34, -2.0, 1.31], [-0.93, -3.0, 2.65], [0.48, -1.96, 2.89], [0.21, 0.86, 2.93], [-2.58, 1.76, 1.94], [-1.12, 2.83, 2.2], [-1.34, 0.4, 0.31], [0.92, 2.45, 0.91], [1.99, 1.85, -1.06], [2.27, 0.71, -3.25], [1.43, -1.36, -4.64], [-0.5, -2.62, -3.38]],
 "displacements": [[0.0, 0.0, 0.0], [0.0, 0.0, 0.0], [0.0, 0.0, 0.0], [0.0, 0.0, 0.0], [0.0, 0.0, 0.0], [0.0, 0.0, 0.0], [0.0, 0.0, 0.0], [0.0, 0.0, 0.0], [0.09, 0.08, -0.03], [0.0, 0.0, 0.0], [0.0, 0.0, 0.0], [0.0, 0.0, 0.0], [0.0, 0.0, 0.0], [0.0, 0.0, 0.0], [0.0, 0.0, 0.0], [0.0, 0.0, 0.0], [0.0, 0.0, 0.0], [0.0, 0.0, 0.0], [0.0, 0.0, 0.0], [0.0, 0.0, 0.0], [0.0, 0.0, 0.0], [0.0, 0.0, 0.0], [0.0, 0.0, 0.0], [0.0, 0.0, 0.0]],
 "forces": [[-0.01, -0.01, 0.02], [0.0, 0.0, 0.0], [0.0, 0.01, 0.01], [-0.03, 0.0, 0.0], [0.01, 0.0, -0.02], [0.01, 0.05, 0.09], [-0.15, -0.08, 0.09], [1.79, 0.66, -1.72], [-8.48, -6.97, 3.62], [1.31, 1.63, 0.17], [0.4, 0.45, -0.04], [0.39, 0.35, -0.16], [0.0, 0.0, -0.01], [0.01, 0.01, 0.0], [0.0, 0.0, 0.0], [0.0, 0.0, 0.0], [0.01, 0.0, 0.0], [0.0, 0.0, 0.0], [0.0, 0.0, 0.0], [-0.01, 0.0, 0.0], [0.0, 0.01, 0.01], [4.81, 4.06, -1.93], [-0.1, -0.17, -0.07], [0.04, 0.01, -0.05]],
 "work": [[0.0], [0.0], [0.0], [0.0], [0.0], [0.0], [0.0], [0.0], [0.71], [0.0], [0.0], [0.0], [0.0], [0.0], [0.0], [0.0], [0.0], [0.0], [0.0], [0.0], [0.0], [0.0], [0.0], [0.0]]}

Sum of the work: 0.71 eV. Energy above the relaxed shape: 0.70 eV